Conformers of C=CCCC(=O)O/N=C\C(C)C (calculated, gas phase, atoms numbered as in the SMILES, hydrogens last, ±0.1 kcal/mol)

conformer: shape | energy above the lowest (kcal/mol)
1: C1-C2-C3-C4 -110°; C2-C3-C4-C5 64°; C3-C4-C5-O6 62°; C4-C5-O7-N8 -179°; C5-O7-N8-C9 -168° | 0.00
2: C1-C2-C3-C4 -116°; C2-C3-C4-C5 -67°; C3-C4-C5-O6 -12°; C4-C5-O7-N8 178°; C5-O7-N8-C9 180° | 0.02
3: C1-C2-C3-C4 -112°; C2-C3-C4-C5 76°; C3-C4-C5-O6 12°; C4-C5-O7-N8 -2°; C5-O7-N8-C9 180° | 0.22
4: C1-C2-C3-C4 119°; C2-C3-C4-C5 176°; C3-C4-C5-O6 -98°; C4-C5-O7-N8 2°; C5-O7-N8-C9 179° | 0.53
5: C1-C2-C3-C4 2°; C2-C3-C4-C5 177°; C3-C4-C5-O6 -98°; C4-C5-O7-N8 3°; C5-O7-N8-C9 179° | 0.65